Computed conformers of O=C(N[C@@H](S)C1CC1)c1ccccc1 (isolated molecules, atoms numbered as in the SMILES, hydrogens last, from a machine-learned potential, ±0.4 kJ/mol)

conformer: shape, relative energy (kJ/mol)
- 1: O1-C2-N3-C4 6°; C2-N3-C4-S5 72°; N3-C4-S5-H17 -62°; N3-C4-C6-C7 81°; O1-C2-C9-C10 160°, 0.00
- 2: O1-C2-N3-C4 5°; C2-N3-C4-S5 72°; N3-C4-S5-H17 -64°; N3-C4-C6-C7 -155°; O1-C2-C9-C10 159°, 2.56
- 3: O1-C2-N3-C4 0°; C2-N3-C4-S5 143°; N3-C4-S5-H17 -59°; N3-C4-C6-C7 150°; O1-C2-C9-C10 -155°, 4.01
- 4: O1-C2-N3-C4 7°; C2-N3-C4-S5 82°; N3-C4-S5-H17 -67°; N3-C4-C6-C7 36°; O1-C2-C9-C10 -18°, 5.01
- 5: O1-C2-N3-C4 6°; C2-N3-C4-S5 140°; N3-C4-S5-H17 -69°; N3-C4-C6-C7 -38°; O1-C2-C9-C10 -156°, 6.13